Computed reaction thermochemistry (gas phase, 298.15 K, from a machine-learned potential, ±0.03 eV)

reaction: ΔH (eV)
C#CC1CC(O)OC1=O + hydrogen, [H][H] → C=CC1CC(O)OC1=O: -1.861
C#CC1CC(O)OC1=O + methane, C → acetylene, C#C + CC1CC(O)OC1=O: 0.129
C#CC1CC(O)OC1=O + chlorine, ClCl → C#CC1C(=O)OC(O)C1Cl + hydrogen chloride, Cl: -1.131
C#CC1CC(O)OC1=O → C#CC1C=COC1=O + water, O: 0.820
C#CC1CC(O)OC1=O + chlorine, ClCl → C#CC1(Cl)CC(O)OC1=O + hydrogen chloride, Cl: -1.009
C#CC1CC(O)OC1=O → C#CC1CC(=O)OC1=O + hydrogen, [H][H]: 0.466
C#CC1CCC(=O)O1 + methane, C → acetylene, C#C + CC1CCC(=O)O1: 0.072
C#CC1CCC(=O)O1 + chlorine, ClCl → C#CC1OC(=O)CC1Cl + hydrogen chloride, Cl: -1.215
C#CC1CCC(=O)O1 + chlorine, ClCl → C#CC1CC(Cl)C(=O)O1 + hydrogen chloride, Cl: -1.096
C#CC1CCC(=O)O1 + hydrogen, [H][H] → C=CC1CCC(=O)O1: -1.901
C=CC1CC(C)C(=O)O1 + hydrogen, [H][H] → CCC1CC(C)C(=O)O1: -1.381
C=CC1CC(C)C(=O)O1 + hydrogen chloride, Cl → CC1CC(CCCl)OC1=O: -0.708
C=CC1CC(C)C(=O)O1 + 1,3-butadiene, C=CC=C → CC1CC(C2CC=CCC2)OC1=O: -1.791
C=CC1CC(C)C(=O)O1 + bromine, BrBr → CC1CC(C(Br)CBr)OC1=O: -1.259
C=CC1CC(C)C(=O)O1 + chlorine, ClCl → C=CC1CC(C)(Cl)C(=O)O1 + hydrogen chloride, Cl: -1.260
C=CC1CC(C)C(=O)O1 + hydrogen bromide, Br → CC1CC(CCBr)OC1=O: -0.802
C=CC1CC(C)C(=O)O1 + hydrogen bromide, Br → CC1CC(C(C)Br)OC1=O: -0.880
C=CC1CC(C)C(=O)O1 + chlorine, ClCl → C=CC1OC(=O)C(C)C1Cl + hydrogen chloride, Cl: -1.256
C=CC1CC(N)C(=O)O1 + hydrogen chloride, Cl → NC1CC(CCCl)OC1=O: -0.708
C=CC1CC(N)C(=O)O1 + methane, C → ethylene, C=C + CC1CC(N)C(=O)O1: 0.143
C=CC1CC(N)C(=O)O1 + bromine, BrBr → NC1CC(C(Br)CBr)OC1=O: -1.262
C=CC1CC(N)C(=O)O1 + hydrogen, [H][H] → CCC1CC(N)C(=O)O1: -1.387
C=CC1CC(N)C(=O)O1 + water, O → NC1CC(CCO)OC1=O: -0.454
C=CC1CC(N)C(=O)O1 + 1,3-butadiene, C=CC=C → NC1CC(C2CC=CCC2)OC1=O: -1.798
C=CC1CC(N)C(=O)O1 + hydrogen bromide, Br → CC(Br)C1CC(N)C(=O)O1: -0.875
C=CC1CC(N)C(=O)O1 + hydrogen chloride, Cl → CC(Cl)C1CC(N)C(=O)O1: -0.791
C=CC1CC(S)C(=O)O1 + bromine, BrBr → O=C1OC(C(Br)CBr)CC1S: -1.252
C=CC1CC(S)C(=O)O1 + hydrogen bromide, Br → O=C1OC(CCBr)CC1S: -0.791
C=CC1CC(S)C(=O)O1 + hydrogen chloride, Cl → O=C1OC(CCCl)CC1S: -0.692
C=CC1CC(S)C(=O)O1 + water, O → CC(O)C1CC(S)C(=O)O1: -0.646
C=CC1CC(S)C(=O)O1 + methane, C → ethylene, C=C + CC1CC(S)C(=O)O1: 0.147
C=CC1CC(S)C(=O)O1 + hydrogen chloride, Cl → CC(Cl)C1CC(S)C(=O)O1: -0.771
C=CC1CC(S)C(=O)O1 + hydrogen bromide, Br → CC(Br)C1CC(S)C(=O)O1: -0.873
C=CC1CC(S)C(=O)O1 + water, O → O=C1OC(CCO)CC1S: -0.413
CC1CC(C#N)C(=O)O1 + water, O → CC1CC(C(N)=O)C(=O)O1: -1.067
CC1CC(C#N)C(=O)O1 + chlorine, ClCl → CC1OC(=O)C(C#N)C1Cl + hydrogen chloride, Cl: -1.170
CC1CC(C#N)C(=O)O1 + chlorine, ClCl → N#CC1CC(CCl)OC1=O + hydrogen chloride, Cl: -1.121
CC1CC(C#N)C(=O)O1 + methane, C → hydrogen cyanide, C#N + CC1CC(C)C(=O)O1: 0.148